Calculated positions (Å), relaxed positions (Å), forces (eV/Å, ±0.009) and work on the way back, half of force times distance (eV), distorted molecules. Atoms in the order of the SMILES, hydrogens last

# COC(=O)/C=C\O[Si](C)(C)C

{"atoms": ["C", "O", "C", "O", "C", "C", "O", "Si", "C", "C", "C", "H", "H", "H", "H", "H", "H", "H", "H", "H", "H", "H", "H", "H", "H"],
 "positions": [[3.421, 1.994, 0.377], [2.479, 1.746, 1.283], [1.394, 1.39, 0.896], [1.175, 1.035, -0.365], [0.367, 1.103, 1.914], [-0.937, 0.756, 1.742], [-1.481, 0.492, 0.574], [-1.285, -0.785, -0.579], [-1.141, -0.161, -2.223], [-2.874, -1.802, -0.469], [0.214, -1.83, -0.147], [3.857, 1.136, -0.107], [4.361, 2.433, 0.9], [3.11, 2.78, -0.335], [0.657, 1.323, 2.798], [-1.578, 0.655, 2.593], [-0.235, 0.497, -2.304], [-1.921, 0.574, -2.436], [-1.11, -0.885, -2.982], [-3.791, -1.205, -0.621], [-3.055, -2.225, 0.529], [-2.879, -2.628, -1.122], [0.059, -2.13, 0.993], [1.102, -1.35, -0.308], [0.032, -2.841, -0.553]],
 "relaxed_positions": [[3.508, 2.037, 0.364], [2.489, 1.796, 1.337], [1.336, 1.32, 0.828], [1.181, 1.103, -0.353], [0.347, 1.131, 1.889], [-0.924, 0.74, 1.697], [-1.514, 0.428, 0.546], [-1.297, -0.823, -0.547], [-1.134, -0.092, -2.239], [-2.866, -1.819, -0.44], [0.138, -1.891, -0.051], [3.759, 1.118, -0.161], [4.362, 2.403, 0.923], [3.175, 2.777, -0.359], [0.65, 1.375, 2.895], [-1.59, 0.704, 2.553], [-0.222, 0.495, -2.318], [-1.985, 0.553, -2.461], [-1.112, -0.883, -2.991], [-3.737, -1.2, -0.653], [-2.994, -2.251, 0.553], [-2.854, -2.639, -1.161], [0.099, -2.14, 1.011], [1.093, -1.412, -0.259], [0.095, -2.829, -0.606]],
 "forces": [[5.13, 2.72, -1.688], [3.753, 1.839, 4.823], [-8.27, -5.544, -7.089], [0.918, 1.907, 4.377], [-1.721, -0.374, -5.144], [1.925, -0.092, -0.941], [-0.729, -0.923, -1.213], [-0.011, -0.508, 2.307], [0.871, 3.425, -0.719], [-0.396, 1.173, 1.611], [-4.132, -2.255, 3.16], [-0.65, -0.516, -0.441], [-1.781, -0.535, -0.356], [0.017, -0.745, 0.065], [1.701, 1.304, 6.098], [-0.329, 0.043, 0.439], [-0.44, -0.867, 0.134], [-0.352, -0.324, -0.117], [-0.056, -1.062, -0.945], [0.513, -0.059, -0.335], [0.383, 0.06, -0.015], [0.032, -0.912, -1.073], [0.664, 0.991, -1.879], [2.303, 0.734, -0.509], [0.653, 0.519, -0.55]],
 "work": [[0.293], [0.195], [0.675], [0.094], [0.076], [0.034], [0.059], [0.047], [0.127], [0.012], [0.377], [0.048], [0.003], [0.001], [0.324], [-0.006], [-0.003], [0.016], [0.003], [0.019], [0.011], [0.026], [-0.009], [-0.046], [0.038]]}

Sum of the work: 2.415 eV. Energy above the relaxed shape: 2.329 eV

# CO/C=C\C=C\C(C)C

{"atoms": ["C", "O", "C", "C", "C", "C", "C", "C", "C", "H", "H", "H", "H", "H", "H", "H", "H", "H", "H", "H", "H", "H", "H"],
 "positions": [[-1.87, -4.0, 1.331], [-1.529, -2.581, 0.815], [-1.483, -1.658, 1.718], [-0.828, -0.391, 1.432], [-0.225, -0.138, 0.188], [0.267, 1.078, 0.033], [1.073, 1.398, -1.253], [2.582, 1.732, -1.002], [0.362, 2.733, -1.854], [-1.983, -4.571, 0.473], [-1.15, -4.266, 2.043], [-2.941, -3.799, 1.822], [-1.909, -1.794, 2.712], [-0.931, 0.243, 2.296], [-0.248, -0.79, -0.483], [0.301, 1.799, 0.811], [0.94, 0.572, -1.952], [2.653, 2.599, -0.256], [3.035, 1.97, -1.915], [3.02, 0.803, -0.588], [0.472, 3.577, -1.172], [-0.643, 2.435, -2.175], [0.977, 2.968, -2.785]],
 "relaxed_positions": [[-1.908, -3.882, 1.291], [-1.51, -2.623, 0.78], [-1.477, -1.637, 1.714], [-0.904, -0.45, 1.476], [-0.236, -0.101, 0.238], [0.352, 1.083, 0.014], [1.06, 1.458, -1.25], [2.542, 1.714, -0.978], [0.417, 2.688, -1.888], [-1.962, -4.561, 0.446], [-1.18, -4.257, 2.011], [-2.888, -3.817, 1.767], [-1.963, -1.863, 2.657], [-0.953, 0.287, 2.266], [-0.217, -0.858, -0.538], [0.331, 1.839, 0.797], [0.975, 0.619, -1.945], [2.662, 2.53, -0.263], [3.062, 1.994, -1.895], [3.024, 0.831, -0.563], [0.467, 3.54, -1.206], [-0.631, 2.506, -2.122], [0.935, 2.963, -2.807]],
 "forces": [[-3.329, 5.059, 0.877], [-0.436, -4.192, -1.12], [2.215, 5.248, 0.838], [-3.312, -5.37, 2.368], [-0.402, 5.779, 6.127], [2.772, 0.094, -2.986], [-1.326, 2.794, 1.02], [-1.916, -0.717, 2.339], [2.16, -2.024, -1.545], [0.136, -1.129, -1.312], [0.981, -0.625, 0.79], [2.338, -0.938, -0.816], [-0.082, -0.304, -0.223], [0.409, 0.696, -0.335], [0.03, -5.444, -5.617], [-0.178, 0.53, 0.611], [0.166, 0.091, -0.058], [0.082, -1.276, -1.056], [0.814, 0.496, -1.226], [0.195, 0.748, -0.038], [-0.473, -0.22, 0.027], [0.111, 0.674, 0.369], [-0.953, 0.031, 0.966]],
 "work": [[0.344], [0.103], [0.06], [0.336], [0.262], [0.146], [0.094], [0.073], [0.131], [0.013], [-0.03], [0.093], [0.019], [0.016], [0.34], [0.004], [0.005], [0.048], [0.005], [0.01], [0.005], [0.034], [0.009]]}

Sum of the work: 2.122 eV. Energy above the relaxed shape: 2.116 eV

# N[C@H](CF)C(=O)NCCl

{"atoms": ["N", "C", "C", "F", "C", "O", "N", "C", "Cl", "H", "H", "H", "H", "H", "H", "H", "H"],
 "positions": [[1.423, -0.911, -0.656], [1.041, -0.008, 0.422], [1.18, -0.61, 1.806], [0.487, -1.816, 1.826], [-0.382, 0.528, 0.245], [-0.925, 1.174, 1.119], [-0.958, 0.231, -0.95], [-2.201, 0.794, -1.318], [-2.017, 2.346, -2.223], [2.424, -0.91, -0.788], [1.149, -1.857, -0.418], [1.679, 0.878, 0.382], [2.222, -0.831, 2.03], [0.748, 0.043, 2.559], [-0.359, -0.209, -1.632], [-2.764, 1.027, -0.423], [-2.857, -0.001, -2.109]],
 "relaxed_positions": [[1.423, -0.911, -0.656], [1.041, -0.008, 0.422], [1.18, -0.61, 1.806], [0.487, -1.816, 1.826], [-0.382, 0.528, 0.245], [-0.925, 1.174, 1.119], [-0.958, 0.231, -0.95], [-2.201, 0.794, -1.318], [-2.017, 2.346, -2.223], [2.424, -0.91, -0.788], [1.149, -1.857, -0.418], [1.679, 0.878, 0.382], [2.222, -0.831, 2.03], [0.748, 0.043, 2.559], [-0.359, -0.209, -1.632], [-2.764, 1.027, -0.423], [-2.747, 0.132, -1.977]],
 "forces": [[0.018, -0.019, -0.003], [0.012, 0.027, 0.006], [0.003, 0.001, -0.015], [-0.013, -0.019, 0.002], [-0.02, -0.012, 0.039], [-0.012, 0.01, 0.007], [-0.145, -0.025, -0.176], [-1.715, -2.166, -2.352], [-0.026, -0.154, 0.043], [-0.02, 0.0, 0.0], [0.005, 0.016, -0.002], [-0.01, -0.015, -0.004], [0.006, 0.007, 0.0], [-0.001, 0.007, 0.004], [0.004, -0.003, -0.006], [-0.113, -0.087, -0.076], [2.029, 2.431, 2.531]],
 "work": [[0.0], [0.0], [0.0], [0.0], [0.0], [0.0], [0.0], [0.0], [0.0], [0.0], [0.0], [0.0], [0.0], [0.0], [0.0], [0.0], [0.44]]}

Sum of the work: 0.440 eV. Energy above the relaxed shape: 0.541 eV